Tautomers (calculated, isolated molecules, 298.15 K, ±0.018 eV):

| tautomer A | tautomer B | ΔH (A to B) (eV) | ΔG (A to B) (eV) | B at equilibrium (%) |
| --- | --- | --- | --- | --- |
| N#Cc1c[nH]c(=S)cn1 | N#Cc1cnc(S)cn1 | -0.118 | -0.132 | >99 |